Computed reaction enthalpies from bond strengths (gas phase, 298.15 K, bond dissociation enthalpies in kJ/mol, ±2 kJ/mol)

Nc1nc2ccccc2[nH]1 + hydrogen peroxide (OO) → Nc1nc2ccc(O)cc2[nH]1 + water (O)
Broken: C-H in Nc1nc2ccccc2[nH]1 474, O-O in hydrogen peroxide (OO) 210
Formed: C-O in Nc1nc2ccc(O)cc2[nH]1 463, H-O in water (O) 496
ΔH = 684 - 959 = -275 kJ/mol

O=C(O)c1ccc2nc(C(=O)O)[nH]c2c1 + chloromethane (CCl) → Cc1ccc2nc(C(=O)O)[nH]c2c1 + O=C(O)Cl
Broken: C-C in O=C(O)c1ccc2nc(C(=O)O)[nH]c2c1 449, C-Cl in chloromethane (CCl) 350
Formed: C-C in Cc1ccc2nc(C(=O)O)[nH]c2c1 435, C-Cl in O=C(O)Cl 352
ΔH = 799 - 787 = 12 kJ/mol